Conformers, calculated (isolated molecules, atoms numbered as in the SMILES, hydrogens last, ±0.004 eV)

CP(C)c1ccc2c(c1)C[C@@H](Cl)C2

| conformer | shape | ΔE (eV) |
| --- | --- | --- |
| 1 | C1-P2-C4-C5 51° | 0.000 |
| 2 | C1-P2-C4-C5 129° | 0.003 |
| 3 | C1-P2-C4-C5 51° | 0.004 |
| 4 | C1-P2-C4-C5 176° | 0.012 |
| 5 | C1-P2-C4-C5 148° | 0.023 |

CO/C=C/c1ccncc1

| conformer | shape | ΔE (eV) |
| --- | --- | --- |
| 1 | C1-O2-C3-C4 1°; C3-C4-C5-C6 16° | 0.000 |
| 2 | C1-O2-C3-C4 169°; C3-C4-C5-C6 -17° | 0.085 |
| 3 | C1-O2-C3-C4 0°; C3-C4-C5-C6 90° | 0.154 |

O=C(O)c1cc(-c2ccco2)no1

| conformer | shape | ΔE (eV) |
| --- | --- | --- |
| 1 | O1-C2-O3-H14 0°; O1-C2-C4-C5 0°; C5-C6-C7-C8 179° | 0.000 |
| 2 | O1-C2-O3-H14 0°; O1-C2-C4-C5 180°; C5-C6-C7-C8 -180° | 0.014 |
| 3 | O1-C2-O3-H14 0°; O1-C2-C4-C5 0°; C5-C6-C7-C8 0° | 0.055 |
| 4 | O1-C2-O3-H14 -180°; O1-C2-C4-C5 0°; C5-C6-C7-C8 180° | 0.070 |
| 5 | O1-C2-O3-H14 0°; O1-C2-C4-C5 -180°; C5-C6-C7-C8 0° | 0.074 |